Calculated enthalpies of isomers (isolated molecules, 298.15 K)

**C13H14O (±1 kJ/mol)**

isomer: enthalpy above the lowest of these (kJ/mol)
- C=CC/C=C\c1cccc(C(C)=O)c1: 3
- C=CC/C=C/c1cccc(C(C)=O)c1: 0

**C16H25ClN3O3P (±1.4 kJ/mol)**

- C#CN(O)[C@]1(NC(C)=O)[C@H](P(C)C)C[C@H]2COCN[C@]2(C=C)[C@@H]1Cl: 0
- C#CN(O)[C@]1(NC(C)=O)[C@H](P(C)C)C[C@@H]2COCN[C@]2(C=C)[C@H]1Cl: 4
- C#CN(O)[C@]1(NC(C)=O)[C@H](P(C)C)C[C@H]2COCN[C@]2(C=C)[C@H]1Cl: 17

**C9H9ClFNO5 (±1.1 kJ/mol)**

- N[C@H](C(=O)O)[C@@H](c1cc(F)c(C=O)o1)[C@H](O)Cl: 6
- N[C@H](C(=O)O)[C@@H](c1cc(F)c(C=O)o1)[C@@H](O)Cl: 0
- N[C@H](C(=O)O)[C@H](c1cc(F)c(C=O)o1)[C@@H](O)Cl: 19
- N[C@H](C(=O)O)[C@H](c1cc(F)c(C=O)o1)[C@H](O)Cl: 2

**C12H10F4 (±1.1 kJ/mol)**

- F/C(=C/c1ccc(C(F)(F)F)cc1)C1CC1: 1
- F/C(=C\c1ccc(C(F)(F)F)cc1)C1CC1: 0

**C11H20OS (±1 kJ/mol)**

- C=C[C@H](C[C@@H](C=C)[S@@](C)=O)C(C)C: 0
- C=C[C@@H](C[C@@H](C=C)C(C)C)[S@@](C)=O: 5
- C=C[C@H](C[C@@H](C=C)[S@](C)=O)C(C)C: 0
- C=C[C@@H](C[C@@H](C=C)C(C)C)[S@](C)=O: 1

**C5H8N2O3S (±2 kJ/mol)**

- CS(=O)(=O)c1ocnc1CN: 35
- CCc1nonc1S(C)(=O)=O: 194
- COc1ncc(S(C)(=O)=O)[nH]1: 0
- CS(=O)(=O)c1cnoc1CN: 114
- NCc1ccc(S(N)(=O)=O)o1: 27

**C11H6ClF3S (±3 kJ/mol)**

- FC(F)(F)c1ccc(-c2ccc(Cl)s2)cc1: 8
- FC(F)(F)c1ccc(-c2ccc(Cl)cc2)s1: 0

**C8H7N5O (±3 kJ/mol)**

- O=C(Nc1nnn[nH]1)c1ccccc1: 70
- c1cnc(OCc2ccnnn2)nc1: 226
- O=C(Nc1cncnn1)c1ccc[nH]1: 79
- O=C(Cc1cccnc1)c1nn[nH]n1: 162
- O=C(Nc1cccnc1)n1cncn1: 0
- Nc1cc2ccc(/C=N/O)nc2nn1: 225